## Computed reaction thermochemistry (isolated molecules, 298.15 K, ±0.03 eV)

{"reaction": "CSc1ccc2cc(C(=O)O)oc2c1 + ClCl (chlorine) -> CSc1cc2oc(C(=O)O)cc2cc1Cl + Cl (hydrogen chloride)", "type": "chlorination of the aromatic ring", "delta_h_ev": -1.133}
{"reaction": "CSc1ccc2cc(C(=O)O)oc2c1 -> CSc1ccc2ccoc2c1 + O=C=O (carbon dioxide)", "type": "loss of carbon dioxide", "delta_h_ev": -0.238}
{"reaction": "Cc1ccc2c(c1)SC(F)OC2F + ClCl (chlorine) -> Cc1ccc2c(c1Cl)SC(F)OC2F + Cl (hydrogen chloride)", "type": "chlorination of the aromatic ring", "delta_h_ev": -1.267}
{"reaction": "Cc1ccc2c(c1)SC(F)OC2F + OO (hydrogen peroxide) -> Cc1ccc2c(c1)S(=O)C(F)OC2F + O (water)", "type": "oxidation of the sulfur atom with hydrogen peroxide", "delta_h_ev": -1.938}
{"reaction": "NC(=O)C1=NNCC1 + [H][H] (hydrogen) -> NC(=O)C1CCNN1", "type": "hydrogenation of the C=N bond", "delta_h_ev": -0.414}
{"reaction": "NC(=O)C1=NNCC1 + O (water) -> N (ammonia) + O=C(O)C1=NNCC1", "type": "hydrolysis of the C(=O)-N bond", "delta_h_ev": 0.172}